Calculated reaction enthalpies from bond strengths (isolated molecules, 298.15 K, bond dissociation enthalpies in kJ/mol, ±2 kJ/mol)

C=CS(=O)(=O)CCCN + hydrogen ([H][H]) -> methylamine (CN) + C=CS(=O)(=O)CC; broken C-C in C=CS(=O)(=O)CCCN 346, H-H in hydrogen ([H][H]) 435; formed C-H in methylamine (CN) 388, C-H in C=CS(=O)(=O)CC 424; ΔH 781 - 812 = -31 kJ/mol